**Computed bonds broken and formed (gas phase, 298.15 K, bond dissociation enthalpies in kJ/mol, from a machine-learned potential, ±2 kJ/mol)**

Clc1ccnnc1 + ClCl -> Cl + Clc1cnncc1Cl
Broken: H-C in Clc1ccnnc1 473.8, Cl-Cl in ClCl 242.0
Formed: H-Cl in Cl 431.1, C-Cl in Clc1cnncc1Cl 396.6
ΔH = 715.8 - 827.7 = -111.9 kJ/mol